Reaction energies, computed (isolated molecules, 298.15 K, from a machine-learned potential, ±0.6 kcal/mol)

| reaction | type | reaction enthalpy (kcal/mol) | ΔG (kcal/mol) | log10 K |
| --- | --- | --- | --- | --- |
| Nc1ccc(F)s1 + chlorine (ClCl) = Nc1cc(Cl)c(F)s1 + hydrogen chloride (Cl) | chlorination of the aromatic ring | -26.0 | -25.6 | 18.8 |
| Nc1ccc(F)s1 + nitric acid (O[N+](=O)[O-]) = Nc1sc(F)cc1[N+](=O)[O-] + water (O) | nitration of the aromatic ring with nitric acid | -33.8 | -31.9 | 23.4 |
| Nc1ccc(F)s1 + chlorine (ClCl) = Nc1sc(F)cc1Cl + hydrogen chloride (Cl) | chlorination of the aromatic ring | -28.6 | -28.1 | 20.6 |
| Nc1ccc(F)s1 + nitric acid (O[N+](=O)[O-]) = Nc1cc([N+](=O)[O-])c(F)s1 + water (O) | nitration of the aromatic ring with nitric acid | -25.2 | -23.9 | 17.5 |
| O=Cc1ccc(C=O)s1 + methane (C) = formaldehyde (C=O) + Cc1ccc(C=O)s1 | exchange of groups with methane | 10.4 | 8.2 | -6.0 |
| O=Cc1ccc(C=O)s1 + hydrogen cyanide (C#N) = N#CC(O)c1ccc(C=O)s1 | addition of hydrogen cyanide to the carbonyl group | -8.6 | 1.9 | -1.4 |
| O=Cc1ccc(C=O)s1 + chlorine (ClCl) = O=Cc1cc(Cl)c(C=O)s1 + hydrogen chloride (Cl) | chlorination of the aromatic ring | -26.4 | -26.3 | 19.3 |
| O=Cc1ccc(C=O)s1 + water (O) = O=Cc1ccc(C(O)O)s1 | hydration of the carbonyl group | -4.0 | 6.9 | -5.0 |
| O=Cc1ccc(C=O)s1 + methanol (CO) = COC(O)c1ccc(C=O)s1 | addition of methanol to the carbonyl group | -9.0 | 3.2 | -2.4 |
| O=Cc1ccc(C=O)s1 + methylamine (CN) = CN=Cc1ccc(C=O)s1 + water (O) | imine formation with methylamine | -5.9 | -5.1 | 3.7 |
| O=Cc1ccc(C=O)s1 + nitric acid (O[N+](=O)[O-]) = O=Cc1cc([N+](=O)[O-])c(C=O)s1 + water (O) | nitration of the aromatic ring with nitric acid | -23.7 | -22.9 | 16.8 |
| O=Cc1ccc(C=O)s1 + hydrogen peroxide (OO) = O=Cc1ccc(C(=O)O)s1 + water (O) | oxidation of the C(=O)-H group with hydrogen peroxide | -86.7 | -85.8 | 62.9 |
| O=Cc1ccc(CO)s1 + chlorine (ClCl) = O=Cc1cc(Cl)c(CO)s1 + hydrogen chloride (Cl) | chlorination of the aromatic ring | -28.1 | -27.5 | 20.2 |
| O=Cc1ccc(CO)s1 + nitric acid (O[N+](=O)[O-]) = O=Cc1sc(CO)cc1[N+](=O)[O-] + water (O) | nitration of the aromatic ring with nitric acid | -25.4 | -24.0 | 17.6 |
| O=Cc1ccc(CO)s1 + chlorine (ClCl) = O=Cc1ccc(C(O)Cl)s1 + hydrogen chloride (Cl) | chlorination of a saturated carbon | -31.6 | -30.7 | 22.5 |
| O=Cc1ccc(CO)s1 + hydrogen cyanide (C#N) = N#CC(O)c1ccc(CO)s1 | addition of hydrogen cyanide to the carbonyl group | -8.5 | 2.5 | -1.8 |
| O=Cc1ccc(CO)s1 + methylamine (CN) = CN=Cc1ccc(CO)s1 + water (O) | imine formation with methylamine | -6.0 | -4.7 | 3.4 |
| O=Cc1ccc(CO)s1 + methanol (CO) = COC(O)c1ccc(CO)s1 | addition of methanol to the carbonyl group | -7.9 | 4.7 | -3.5 |
| O=Cc1ccc(CO)s1 + methane (C) = methanol (CO) + Cc1ccc(C=O)s1 | exchange of groups with methane | 3.3 | 1.1 | -0.8 |
| O=Cc1ccc(CO)s1 + hydroxylamine (NO) = OCc1ccc(C=NO)s1 + water (O) | oxime formation | -12.9 | -11.6 | 8.5 |
| 2-formylthiophene (O=Cc1cccs1) + methane (C) = formaldehyde (C=O) + 2-methylthiophene (Cc1cccs1) | exchange of groups with methane | 12.9 | 11.1 | -8.1 |
| 2-formylthiophene (O=Cc1cccs1) + methylamine (CN) = CN=Cc1cccs1 + water (O) | imine formation with methylamine | -5.3 | -4.1 | 3.0 |
| 2-formylthiophene (O=Cc1cccs1) + nitric acid (O[N+](=O)[O-]) = O=Cc1sccc1[N+](=O)[O-] + water (O) | nitration of the aromatic ring with nitric acid | -24.7 | -23.5 | 17.2 |
| 2-formylthiophene (O=Cc1cccs1) + nitric acid (O[N+](=O)[O-]) = O=Cc1ccc([N+](=O)[O-])s1 + water (O) | nitration of the aromatic ring with nitric acid | -24.4 | -23.1 | 17.0 |
| 2-formylthiophene (O=Cc1cccs1) + chlorine (ClCl) = O=Cc1sccc1Cl + hydrogen chloride (Cl) | chlorination of the aromatic ring | -26.9 | -26.4 | 19.4 |
| 2-formylthiophene (O=Cc1cccs1) + methanol (CO) = COC(O)c1cccs1 | addition of methanol to the carbonyl group | -7.6 | 4.9 | -3.6 |
| 2-formylthiophene (O=Cc1cccs1) + chlorine (ClCl) = O=Cc1ccc(Cl)s1 + hydrogen chloride (Cl) | chlorination of the aromatic ring | -25.3 | -24.9 | 18.3 |
| 2-formylthiophene (O=Cc1cccs1) + hydrogen cyanide (C#N) = N#CC(O)c1cccs1 | addition of hydrogen cyanide to the carbonyl group | -7.8 | 3.0 | -2.2 |
| O=[N+]([O-])c1ccc(F)s1 + chlorine (ClCl) = O=[N+]([O-])c1cc(Cl)c(F)s1 + hydrogen chloride (Cl) | chlorination of the aromatic ring | -24.4 | -24.0 | 17.6 |
| O=[N+]([O-])c1ccc(F)s1 + nitric acid (O[N+](=O)[O-]) = O=[N+]([O-])c1cc(F)sc1[N+](=O)[O-] + water (O) | nitration of the aromatic ring with nitric acid | -16.2 | -15.1 | 11.0 |
| O=[N+]([O-])c1ccc(F)s1 + chlorine (ClCl) = O=[N+]([O-])c1sc(F)cc1Cl + hydrogen chloride (Cl) | chlorination of the aromatic ring | -23.0 | -22.6 | 16.5 |
| O=[N+]([O-])c1ccc(F)s1 + nitric acid (O[N+](=O)[O-]) = O=[N+]([O-])c1cc([N+](=O)[O-])c(F)s1 + water (O) | nitration of the aromatic ring with nitric acid | -21.1 | -19.9 | 14.6 |
| O=[N+]([O-])c1ccc(F)s1 + 3 hydrogen ([H][H]) = Nc1ccc(F)s1 + 2 water (O) | reduction of the nitro group with hydrogen | -108.6 | -105.8 | 77.5 |
| 2-nitrothiophene (O=[N+]([O-])c1cccs1) + chlorine (ClCl) = O=[N+]([O-])c1ccc(Cl)s1 + hydrogen chloride (Cl) | chlorination of the aromatic ring | -24.7 | -24.3 | 17.8 |
| 2-nitrothiophene (O=[N+]([O-])c1cccs1) + 3 hydrogen ([H][H]) = 2-aminothiophene (Nc1cccs1) + 2 water (O) | reduction of the nitro group with hydrogen | -109.0 | -106.1 | 77.8 |
| 2-nitrothiophene (O=[N+]([O-])c1cccs1) + nitric acid (O[N+](=O)[O-]) = O=[N+]([O-])c1csc([N+](=O)[O-])c1 + water (O) | nitration of the aromatic ring with nitric acid | -25.9 | -24.6 | 18.1 |
| 2-nitrothiophene (O=[N+]([O-])c1cccs1) + chlorine (ClCl) = O=[N+]([O-])c1sccc1Cl + hydrogen chloride (Cl) | chlorination of the aromatic ring | -23.4 | -23.0 | 16.8 |
| 2-nitrothiophene (O=[N+]([O-])c1cccs1) + nitric acid (O[N+](=O)[O-]) = O=[N+]([O-])c1ccsc1[N+](=O)[O-] + water (O) | nitration of the aromatic ring with nitric acid | -17.4 | -16.2 | 11.9 |